Geometry and vibrations, calculated (isolated molecules, Å, at the energy minimum)

CC[C@H](C)CCSC, C7H16S

Frequencies (harmonic, cm-1): 34, 43, 98, 123, 171, 206, 220, 237, 262, 318, 343, 395, 451, 514, 673, 742, 750, 792, 866, 907, 928, 974, 977, 993, 1017, 1057, 1064, 1126, 1147, 1194, 1221, 1248, 1299, 1322, 1334, 1356, 1360, 1397, 1402, 1413, 1418, 1468, 1477, 1486, 1492, 1499, 1505, 1508, 1516, 1517, 3008, 3014, 3022, 3029, 3035, 3039, 3047, 3058, 3075, 3099, 3104, 3107, 3116, 3117, 3123, 3144
Zero-point energy: 137.2 kcal/mol
Entropy at 298.15 K (vibrations below 60 cm^-1 counted as 60): 431.0 J/(mol K)
Rotational constants (GHz): 2.324, 0.965, 0.793

24
CC[C@H](C)CCSC C7H16S
C -1.1191 -0.6143 -2.2298
C -1.7737 -0.0403 -0.9799
C -0.8727 -0.0199 0.2550
C -1.6719 0.4002 1.4828
C 0.3350 0.8896 0.0416
C 1.3125 0.9666 1.2097
S 1.9723 -0.6199 1.7724
C 2.8077 -1.1524 0.2695
H -1.8370 -0.6879 -3.0455
H -0.7322 -1.6161 -2.0362
H -0.2919 0.0018 -2.5793
H -2.6608 -0.6324 -0.7433
H -2.1284 0.9757 -1.1799
H -0.5046 -1.0375 0.4218
H -1.9773 1.4463 1.4039
H -2.5738 -0.2041 1.5797
H -1.0973 0.2819 2.4004
H -0.0220 1.9059 -0.1609
H 0.8799 0.5760 -0.8499
H 2.1512 1.6148 0.9519
H 0.8358 1.3928 2.0920
H 2.1004 -1.3700 -0.5282
H 3.5166 -0.3954 -0.0619
H 3.3515 -2.0612 0.5141

CC[C@H](C)N[N+](=O)[O-], C4H10N2O2

Frequencies (harmonic, cm-1): 69, 89, 116, 184, 222, 231, 257, 384, 422, 486, 563, 612, 770, 785, 798, 869, 943, 990, 1016, 1041, 1078, 1145, 1193, 1206, 1296, 1329, 1358, 1384, 1400, 1416, 1422, 1444, 1491, 1505, 1506, 1511, 1516, 1655, 3022, 3037, 3046, 3078, 3099, 3119, 3122, 3131, 3132, 3560
Zero-point energy: 95.9 kcal/mol
Entropy at 298.15 K (vibrations below 60 cm^-1 counted as 60): 388.4 J/(mol K)
Rotational constants (GHz): 3.331, 1.283, 1.105

18
CC[C@H](C)N[N+](=O)[O-] C4H10N2O2
C 0.5291 -2.2173 0.0639
C 0.4430 -0.9757 -0.8105
C -0.3699 0.1538 -0.1911
C -0.5876 1.3048 -1.1611
N 0.3375 0.5828 1.0179
N -0.3125 1.4778 1.8440
O -1.5299 1.4527 1.8548
O 0.4037 2.1878 2.5324
H -0.4657 -2.6142 0.2653
H 0.9981 -1.9949 1.0201
H 1.1085 -2.9971 -0.4266
H -0.0200 -1.2224 -1.7669
H 1.4450 -0.6034 -1.0458
H -1.3294 -0.2348 0.1451
H 0.3689 1.6826 -1.5255
H -1.1682 0.9683 -2.0188
H -1.1296 2.1199 -0.6851
H 1.2787 0.9293 0.8877

CC[C@H](C)OS(=O)(=O)O, C4H10O4S

Frequencies (harmonic, cm-1): 50, 72, 119, 175, 213, 232, 246, 270, 336, 394, 406, 442, 489, 524, 568, 602, 757, 825, 861, 886, 968, 984, 1013, 1058, 1142, 1159, 1178, 1213, 1240, 1307, 1330, 1397, 1415, 1420, 1423, 1473, 1484, 1498, 1506, 1511, 1517, 3043, 3045, 3051, 3072, 3090, 3121, 3128, 3130, 3153, 3792
Zero-point energy: 96.3 kcal/mol
Entropy at 298.15 K (vibrations below 60 cm^-1 counted as 60): 416.2 J/(mol K)
Rotational constants (GHz): 2.182, 1.086, 0.871

19
CC[C@H](C)OS(=O)(=O)O C4H10O4S
C 1.1342 -1.7592 0.5741
C 1.4654 -0.2979 0.3156
C 0.3375 0.4711 -0.3369
C 0.6783 1.9117 -0.6309
O -0.7771 0.4445 0.6237
S -2.2215 0.3111 0.0572
O -3.0841 0.4337 1.1698
O -2.3633 1.0870 -1.1151
O -2.2528 -1.1910 -0.4431
H 0.8512 -2.2637 -0.3499
H 0.3098 -1.8514 1.2787
H 1.9918 -2.2812 0.9939
H 1.7310 0.2062 1.2467
H 2.3299 -0.2194 -0.3462
H 0.0032 -0.0431 -1.2391
H -0.1734 2.4256 -1.0679
H 0.9719 2.4194 0.2867
H 1.5101 1.9527 -1.3331
H -2.4420 -1.7561 0.3158

CC[C@H](C)P(C)(C)=O, C6H15OP

Frequencies (harmonic, cm-1): 42, 77, 144, 176, 189, 191, 228, 240, 252, 283, 302, 333, 364, 416, 441, 661, 735, 740, 788, 833, 866, 874, 910, 950, 969, 1002, 1043, 1079, 1138, 1189, 1232, 1270, 1302, 1322, 1334, 1352, 1382, 1413, 1418, 1456, 1462, 1470, 1475, 1495, 1505, 1508, 1514, 1523, 3009, 3026, 3036, 3039, 3045, 3047, 3088, 3111, 3113, 3116, 3122, 3138, 3140, 3141, 3144
Zero-point energy: 127.5 kcal/mol
Entropy at 298.15 K (vibrations below 60 cm^-1 counted as 60): 429.8 J/(mol K)
Rotational constants (GHz): 2.486, 1.140, 1.021

23
CC[C@H](C)P(C)(C)=O C6H15OP
C 1.1081 1.8000 -2.0295
C 0.5377 1.4731 -0.6555
C 0.4758 -0.0321 -0.3707
C -0.4592 -0.7766 -1.3219
P 0.1008 -0.2888 1.3921
C 0.2503 -2.0634 1.6757
C -1.6587 0.0547 1.5956
O 0.9629 0.5169 2.2822
H 1.2001 2.8771 -2.1600
H 2.1004 1.3632 -2.1489
H 0.4766 1.4240 -2.8336
H 1.1431 1.9448 0.1185
H -0.4682 1.8949 -0.5696
H 1.4900 -0.4358 -0.4765
H -0.5417 -1.8340 -1.0739
H -1.4598 -0.3431 -1.3016
H -0.0939 -0.7128 -2.3455
H 0.0435 -2.2536 2.7279
H 1.2737 -2.3697 1.4647
H -0.4379 -2.6446 1.0648
H -1.9160 -0.1164 2.6400
H -1.8491 1.1010 1.3624
H -2.2787 -0.5787 0.9631

CCC[C@H](C)N[N+](=O)[O-], C5H12N2O2

Frequencies (harmonic, cm-1): 61, 68, 79, 122, 180, 207, 245, 248, 297, 368, 464, 489, 571, 612, 749, 776, 791, 867, 888, 924, 975, 1025, 1038, 1069, 1096, 1150, 1188, 1205, 1272, 1302, 1333, 1348, 1370, 1387, 1411, 1417, 1420, 1443, 1489, 1502, 1504, 1509, 1510, 1519, 1656, 3009, 3035, 3038, 3040, 3062, 3085, 3099, 3110, 3120, 3120, 3131, 3561
Zero-point energy: 113.7 kcal/mol
Entropy at 298.15 K (vibrations below 60 cm^-1 counted as 60): 420.8 J/(mol K)
Rotational constants (GHz): 2.907, 0.809, 0.715

21
CCC[C@H](C)N[N+](=O)[O-] C5H12N2O2
C 0.1740 2.3345 -1.9551
C -0.4719 1.2661 -1.0853
C 0.5229 0.6514 -0.1109
C -0.0745 -0.3978 0.8168
C 0.9097 -0.8484 1.8856
N -0.5209 -1.5124 -0.0225
N -1.2547 -2.5088 0.5892
O -1.9318 -2.1988 1.5526
O -1.1959 -3.6122 0.0697
H 0.9887 1.9145 -2.5457
H -0.5449 2.7747 -2.6437
H 0.5875 3.1370 -1.3436
H -1.3007 1.6986 -0.5201
H -0.9015 0.4838 -1.7115
H 1.3608 0.2100 -0.6622
H 0.9540 1.4366 0.5142
H -0.9710 0.0042 1.2850
H 0.4790 -1.6283 2.5107
H 1.1755 -0.0095 2.5270
H 1.8241 -1.2277 1.4271
H 0.1918 -1.9674 -0.5773

CCC[C@H](C)O[N+](=O)[O-], C5H11NO3

Frequencies (harmonic, cm-1): 68, 72, 78, 120, 186, 218, 245, 250, 298, 356, 468, 489, 576, 716, 755, 775, 858, 884, 898, 924, 968, 1019, 1060, 1087, 1152, 1165, 1207, 1277, 1297, 1317, 1338, 1372, 1393, 1418, 1420, 1423, 1482, 1498, 1503, 1509, 1510, 1518, 1692, 3030, 3036, 3038, 3050, 3070, 3088, 3098, 3112, 3121, 3129, 3144
Zero-point energy: 105.5 kcal/mol
Entropy at 298.15 K (vibrations below 60 cm^-1 counted as 60): 417.7 J/(mol K)
Rotational constants (GHz): 2.728, 0.879, 0.737

20
CCC[C@H](C)O[N+](=O)[O-] C5H11NO3
C -0.9514 -1.9099 -2.0470
C -0.1218 -0.8055 -1.4091
C -0.4197 -0.6589 0.0760
C 0.4318 0.3814 0.7768
C 0.1807 0.4491 2.2669
O 0.0483 1.6371 0.1487
N 0.9737 2.6728 0.2976
O 0.5952 3.7060 -0.1791
O 2.0154 2.4296 0.8576
H -0.7415 -1.9980 -3.1114
H -0.7410 -2.8738 -1.5828
H -2.0171 -1.7113 -1.9316
H 0.9416 -1.0194 -1.5417
H -0.3158 0.1425 -1.9112
H -1.4738 -0.4125 0.2268
H -0.2436 -1.6104 0.5839
H 1.4863 0.2136 0.5638
H 0.4516 -0.5019 2.7238
H 0.7756 1.2313 2.7318
H -0.8744 0.6383 2.4601